**Electron affinities of radicals (calculated, gas phase, 298.15 K, machine-learned potential, ±3 kJ/mol)**

radical,anion,electron affinity (kJ/mol)
COC(=O)N1CC([S])CC1=O,COC(=O)N1CC([S-])CC1=O,264
COC(=O)N1CC(S)[CH]C1=O,COC(=O)N1CC(S)[CH-]C1=O,229
[CH2]S(=O)(=O)CC=CCc1ccccc1,[CH2-]S(=O)(=O)CC=CCc1ccccc1,230
CS(=O)(=O)[CH]C=CCc1ccccc1,CS(=O)(=O)[CH-]C=CCc1ccccc1,211
CC(C)(C)C1=CC=C(c2ccccc2)[N]1,CC(C)(C)c1ccc(-c2ccccc2)[n-]1,219
CC(C)c1cccc(C(=O)[CH]C(=O)O)c1,CC(C)c1cccc(C(=O)[CH-]C(=O)O)c1,325
CC(C)c1cccc(C(=O)CC([O])=O)c1,CC(C)c1cccc(C(=O)CC(=O)[O-])c1,378
[NH]c1ccc(NC(C(=O)O)C(F)(F)F)cc1,[NH-]c1ccc(NC(C(=O)O)C(F)(F)F)cc1,185
Nc1ccc([N]C(C(=O)O)C(F)(F)F)cc1,Nc1ccc([N-]C(C(=O)O)C(F)(F)F)cc1,232
Nc1ccc(N[C](C(=O)O)C(F)(F)F)cc1,Nc1ccc(N[C-](C(=O)O)C(F)(F)F)cc1,241
Nc1ccc(NC(C([O])=O)C(F)(F)F)cc1,Nc1ccc(NC(C(=O)[O-])C(F)(F)F)cc1,347
[CH2]C(=O)CC(N)CC1CC1,[CH2-]C(=O)CC(N)CC1CC1,198
CC(=O)[CH]C(N)CC1CC1,CC(=O)[CH-]C(N)CC1CC1,186
CC(=O)CC([NH])CC1CC1,CC(=O)CC([NH-])CC1CC1,123
[CH2]C(=O)C(N)(O)Cc1ccc(C#N)cc1,[CH2-]C(=O)C(N)(O)Cc1ccc(C#N)cc1,263
CC(=O)C([NH])(O)Cc1ccc(C#N)cc1,CC(=O)C([NH-])(O)Cc1ccc(C#N)cc1,227
[CH2]C(=O)OC1CC1C1CCC1,[CH2-]C(=O)OC1CC1C1CCC1,182
COC(=O)[CH]C(=O)NC[N+](=O)[O-],COC(=O)[CH-]C(=O)NC[N+](=O)[O-],307
COC(=O)CC(=O)[N]C[N+](=O)[O-],COC(=O)CC(=O)[N-]C[N+](=O)[O-],360
O=C([N]c1ccc(Cl)cc1)NC1CCC1,O=C([N-]c1ccc(Cl)cc1)NC1CCC1,264
O=C([N]C1CCC1)Nc1ccc(Cl)cc1,O=C([N-]C1CCC1)Nc1ccc(Cl)cc1,283